Conformers (calculated, isolated molecules, atoms numbered as in the SMILES, hydrogens last, ±0.4 kJ/mol)

C=C(CF)CO/C=C\[N+](=O)[O-]

conformer	shape	ΔE (kJ/mol)
1	C1-C2-C3-F4 123°; C1-C2-C5-O6 124°; C2-C5-O6-C7 170°; C5-O6-C7-C8 180°; C7-C8-N9-O10 4°	0.00
2	C1-C2-C3-F4 -126°; C1-C2-C5-O6 -2°; C2-C5-O6-C7 171°; C5-O6-C7-C8 179°; C7-C8-N9-O10 3°	0.51
3	C1-C2-C3-F4 127°; C1-C2-C5-O6 8°; C2-C5-O6-C7 83°; C5-O6-C7-C8 -164°; C7-C8-N9-O10 13°	1.65

C=C(CN)CO/C=C\Br

conformer	shape	ΔE (kJ/mol)
1	C1-C2-C3-N4 138°; C2-C3-N4-H14 81°; C1-C2-C5-O6 135°; C2-C5-O6-C7 -68°; C5-O6-C7-C8 156°	0.00
2	C1-C2-C3-N4 123°; C2-C3-N4-H14 174°; C1-C2-C5-O6 7°; C2-C5-O6-C7 78°; C5-O6-C7-C8 -165°	0.38
3	C1-C2-C3-N4 5°; C2-C3-N4-H14 71°; C1-C2-C5-O6 127°; C2-C5-O6-C7 -65°; C5-O6-C7-C8 178°	0.41
4	C1-C2-C3-N4 119°; C2-C3-N4-H14 166°; C1-C2-C5-O6 124°; C2-C5-O6-C7 171°; C5-O6-C7-C8 -176°	1.79
5	C1-C2-C3-N4 7°; C2-C3-N4-H14 -171°; C1-C2-C5-O6 127°; C2-C5-O6-C7 176°; C5-O6-C7-C8 -179°	4.60

C=C(CN)CO/C=C/C(=O)O

conformer	shape	ΔE (kJ/mol)
1	C1-C2-C3-N4 118°; C2-C3-N4-H16 -72°; C1-C2-C5-O6 120°; C2-C5-O6-C7 177°; C5-O6-C7-C8 0°	0.00
2	C1-C2-C3-N4 0°; C2-C3-N4-H16 -62°; C1-C2-C5-O6 121°; C2-C5-O6-C7 179°; C5-O6-C7-C8 0°	2.60
3	C1-C2-C3-N4 115°; C2-C3-N4-H16 171°; C1-C2-C5-O6 110°; C2-C5-O6-C7 99°; C5-O6-C7-C8 -6°	2.86
4	C1-C2-C3-N4 -124°; C2-C3-N4-H16 -69°; C1-C2-C5-O6 -131°; C2-C5-O6-C7 -177°; C5-O6-C7-C8 0°	3.01
5	C1-C2-C3-N4 3°; C2-C3-N4-H16 -60°; C1-C2-C5-O6 8°; C2-C5-O6-C7 81°; C5-O6-C7-C8 -4°	6.01

C=C(CN)CO/C=C\C(=O)O

conformer	shape	ΔE (kJ/mol)
1	C1-C2-C3-N4 100°; C2-C3-N4-H16 -55°; C1-C2-C5-O6 -132°; C2-C5-O6-C7 179°; C5-O6-C7-C8 174°	0.00
2	C1-C2-C3-N4 127°; C2-C3-N4-H16 172°; C1-C2-C5-O6 8°; C2-C5-O6-C7 78°; C5-O6-C7-C8 -165°	1.58
3	C1-C2-C3-N4 122°; C2-C3-N4-H16 165°; C1-C2-C5-O6 127°; C2-C5-O6-C7 161°; C5-O6-C7-C8 -180°	2.72
4	C1-C2-C3-N4 6°; C2-C3-N4-H16 -169°; C1-C2-C5-O6 126°; C2-C5-O6-C7 -65°; C5-O6-C7-C8 177°	2.74
5	C1-C2-C3-N4 114°; C2-C3-N4-H16 -66°; C1-C2-C5-O6 -117°; C2-C5-O6-C7 -172°; C5-O6-C7-C8 157°; hydrogen bond O11-H···N4 2.14 Å	3.15

C=C(CN)CO/C=C/C(C)=O

conformer	shape	ΔE (kJ/mol)
1	C1-C2-C3-N4 119°; C2-C3-N4-H16 170°; C1-C2-C5-O6 121°; C2-C5-O6-C7 177°; C5-O6-C7-C8 1°	0.00
2	C1-C2-C3-N4 0°; C2-C3-N4-H16 -57°; C1-C2-C5-O6 -121°; C2-C5-O6-C7 -179°; C5-O6-C7-C8 0°	2.22
3	C1-C2-C3-N4 125°; C2-C3-N4-H16 172°; C1-C2-C5-O6 12°; C2-C5-O6-C7 79°; C5-O6-C7-C8 -3°	2.50
4	C1-C2-C3-N4 125°; C2-C3-N4-H16 68°; C1-C2-C5-O6 132°; C2-C5-O6-C7 178°; C5-O6-C7-C8 0°	3.12
5	C1-C2-C3-N4 0°; C2-C3-N4-H16 -57°; C1-C2-C5-O6 -137°; C2-C5-O6-C7 75°; C5-O6-C7-C8 0°	3.75

C=C(CN)CO/C=C/C(F)F

conformer	shape	ΔE (kJ/mol)
1	C1-C2-C3-N4 110°; C2-C3-N4-H16 169°; C1-C2-C5-O6 -18°; C2-C5-O6-C7 -79°; C5-O6-C7-C8 0°	0.00
2	C1-C2-C3-N4 122°; C2-C3-N4-H16 -70°; C1-C2-C5-O6 4°; C2-C5-O6-C7 180°; C5-O6-C7-C8 1°	1.03
3	C1-C2-C3-N4 125°; C2-C3-N4-H16 -51°; C1-C2-C5-O6 131°; C2-C5-O6-C7 178°; C5-O6-C7-C8 0°	2.71
4	C1-C2-C3-N4 125°; C2-C3-N4-H16 -70°; C1-C2-C5-O6 11°; C2-C5-O6-C7 79°; C5-O6-C7-C8 -4°	3.19
5	C1-C2-C3-N4 122°; C2-C3-N4-H16 -69°; C1-C2-C5-O6 4°; C2-C5-O6-C7 180°; C5-O6-C7-C8 2°	5.47